Geometry, calculated (isolated molecules, Å, at the energy minimum):

CN(C)Cn1nnnc1C#N, C5H8N6

19
CN(C)Cn1nnnc1C#N C5H8N6
N 0.819 -0.652 0.709
C -1.497 0.527 -0.795
H 1.220 2.424 -0.297
H 0.018 2.554 -1.588
H -1.975 1.200 -1.503
N 1.471 -2.651 0.143
N 2.115 -0.578 0.380
H -0.773 0.206 1.708
H -1.063 -0.307 -1.363
H -2.257 0.134 -0.122
N -0.503 1.271 -0.039
C -0.870 -2.409 0.819
C 0.507 1.867 -0.900
N 2.493 -1.772 0.047
N -1.954 -2.744 1.046
C 0.030 0.557 1.064
H 1.060 1.123 -1.485
H 0.716 1.185 1.626
C 0.443 -1.934 0.552

Rotational constants (GHz): 1.512, 1.098, 0.722

N#CCC(=O)SC[C@@H]1CO1, C6H7NO2S

17
N#CCC(=O)SC[C@@H]1CO1 C6H7NO2S
H -1.212 -2.779 -1.009
C 0.605 2.615 -2.198
C -0.187 -2.025 0.788
N 0.219 2.840 -3.263
C 1.115 2.329 -0.861
C -1.296 -2.118 -0.157
C 0.300 1.241 -0.166
H 1.043 3.229 -0.249
H -1.965 -1.274 -0.258
S 1.286 0.286 0.944
H 0.356 -1.064 2.626
C 0.012 -0.796 1.628
H 2.165 2.048 -0.918
H 0.702 -2.618 0.606
H -0.913 -0.229 1.706
O -0.882 1.099 -0.332
O -1.346 -2.784 1.114

Rotational constants (GHz): 2.251, 0.605, 0.511